# Enthalpies of isomers, computed (gas phase, 298.15 K)

## C7H12N2O (±0.5 kcal/mol)

{"isomer": "C=C(C)C/C(=N\\C)C(N)=O", "enthalpy_above_the_lowest_of_these_kcal_per_mol": 21.4}
{"isomer": "C=C/C(CNC(C)=O)=N\\C", "enthalpy_above_the_lowest_of_these_kcal_per_mol": 27.2}
{"isomer": "CC(C)[C@H](C#N)CC(N)=O", "enthalpy_above_the_lowest_of_these_kcal_per_mol": 0.0}
{"isomer": "CC(=O)C[C@H](C#N)CCN", "enthalpy_above_the_lowest_of_these_kcal_per_mol": 19.5}

## C13H12N4O5 (±0.3 kcal/mol)

{"isomer": "N#Cc1cc(C[C@H]2CCN[C@H](C(=O)Oc3conn3)O2)co1", "enthalpy_above_the_lowest_of_these_kcal_per_mol": 0.8}
{"isomer": "N#Cc1cc(C[C@H]2CCN[C@@H](C(=O)Oc3conn3)O2)co1", "enthalpy_above_the_lowest_of_these_kcal_per_mol": 0.0}

## C5H10O3 (±0.18 kcal/mol)

{"isomer": "OC[C@H](O)C[C@@H]1CO1", "enthalpy_above_the_lowest_of_these_kcal_per_mol": 1.3}
{"isomer": "OC[C@H](O)C[C@H]1CO1", "enthalpy_above_the_lowest_of_these_kcal_per_mol": 0.0}

## C6H15NO2S2 (±0.5 kcal/mol)

{"isomer": "CS(=O)(=O)[C@H](CS)CCCN", "enthalpy_above_the_lowest_of_these_kcal_per_mol": 5.3}
{"isomer": "CSCS(=O)(=O)NCC(C)C", "enthalpy_above_the_lowest_of_these_kcal_per_mol": 1.4}
{"isomer": "CSCNS(=O)(=O)CC(C)C", "enthalpy_above_the_lowest_of_these_kcal_per_mol": 2.1}
{"isomer": "CC(C)(C)CS(=O)(=O)NCS", "enthalpy_above_the_lowest_of_these_kcal_per_mol": 0.0}

## C6H9BrOS (±0.19 kcal/mol)

{"isomer": "O=C1CC[C@H](S)C[C@H]1Br", "enthalpy_above_the_lowest_of_these_kcal_per_mol": 0.0}
{"isomer": "O=C1CC[C@H](S)C[C@@H]1Br", "enthalpy_above_the_lowest_of_these_kcal_per_mol": 1.8}

## C5H6BF3O4 (±0.2 kcal/mol)

{"isomer": "O=C(/C=C/[C@H](O)B(O)O)C(F)(F)F", "enthalpy_above_the_lowest_of_these_kcal_per_mol": 0.0}
{"isomer": "O=C(/C=C\\[C@H](O)B(O)O)C(F)(F)F", "enthalpy_above_the_lowest_of_these_kcal_per_mol": 0.1}

## C4H5NO6 (±0.5 kcal/mol)

{"isomer": "O=NOCC(=O)OCC(=O)O", "enthalpy_above_the_lowest_of_these_kcal_per_mol": 97.5}
{"isomer": "O=C(O)CC(=O)OC[N+](=O)[O-]", "enthalpy_above_the_lowest_of_these_kcal_per_mol": 95.2}
{"isomer": "O=C(O)CN(C(=O)O)C(=O)O", "enthalpy_above_the_lowest_of_these_kcal_per_mol": 0.0}
{"isomer": "O=C(O)COC(=O)C[N+](=O)[O-]", "enthalpy_above_the_lowest_of_these_kcal_per_mol": 98.7}
{"isomer": "O=CCOC(=O)OC[N+](=O)[O-]", "enthalpy_above_the_lowest_of_these_kcal_per_mol": 117.5}

## C11H12N2O4 (±0.3 kcal/mol)

{"isomer": "O=C(CCCO)/N=C/c1ccc([N+](=O)[O-])cc1", "enthalpy_above_the_lowest_of_these_kcal_per_mol": 0.0}
{"isomer": "O=C(CCCO)/N=C\\c1ccc([N+](=O)[O-])cc1", "enthalpy_above_the_lowest_of_these_kcal_per_mol": 1.9}